Electron affinities of radicals (calculated, isolated molecules, 298.15 K, ±2 kJ/mol):

{"radical": "FCC1=C[N]c2ccccc21", "anion": "FCc1c[n-]c2ccccc12", "electron_affinity_kj_per_mol": 264}